Computed vibrations (isolated molecules, harmonic)

OC[C@@H](CCl)Cc1ccc(F)cc1, C10H12ClFO:

Frequencies (harmonic, cm-1): 31, 49, 60, 81, 144, 176, 203, 231, 245, 306, 335, 357, 421, 427, 495, 501, 522, 564, 646, 711, 728, 776, 832, 837, 854, 870, 874, 941, 960, 978, 1035, 1047, 1066, 1104, 1110, 1121, 1173, 1178, 1234, 1235, 1248, 1265, 1269, 1313, 1320, 1326, 1341, 1382, 1391, 1450, 1458, 1483, 1494, 1525, 1553, 1643, 1659, 3012, 3019, 3041, 3060, 3093, 3104, 3172, 3173, 3186, 3214, 3215, 3865
Zero-point energy: 5.500 eV
Entropy at 298.15 K (vibrations below 60 cm^-1 counted as 60): 473.9 J/(mol K)
Rotational constants (GHz): 1.387, 0.338, 0.296

OC[C@@H](CCl)c1cccs1, C7H9ClOS:

Frequencies (harmonic, cm-1): 20, 74, 91, 120, 186, 212, 247, 291, 342, 422, 484, 540, 598, 616, 668, 713, 756, 784, 850, 853, 871, 919, 960, 1059, 1070, 1090, 1100, 1108, 1173, 1196, 1223, 1264, 1291, 1334, 1348, 1384, 1404, 1430, 1482, 1489, 1516, 1578, 2994, 3064, 3083, 3130, 3150, 3210, 3227, 3257, 3810
Zero-point energy: 4.035 eV
Entropy at 298.15 K (vibrations below 60 cm^-1 counted as 60): 425.9 J/(mol K)
Rotational constants (GHz): 1.701, 0.564, 0.506

OC[C@@H](CF)CCc1ccccc1, C11H15FO:

Frequencies (harmonic, cm-1): 25, 40, 61, 86, 109, 160, 202, 231, 267, 303, 348, 382, 411, 436, 490, 522, 592, 629, 684, 712, 760, 794, 807, 842, 860, 925, 945, 968, 987, 988, 1004, 1011, 1019, 1050, 1060, 1077, 1096, 1128, 1156, 1172, 1196, 1198, 1229, 1237, 1267, 1284, 1314, 1338, 1358, 1362, 1367, 1391, 1410, 1424, 1444, 1488, 1488, 1503, 1514, 1527, 1533, 1633, 1654, 3001, 3011, 3029, 3035, 3059, 3082, 3100, 3104, 3116, 3166, 3168, 3184, 3194, 3206, 3831
Zero-point energy: 6.558 eV
Entropy at 298.15 K (vibrations below 60 cm^-1 counted as 60): 471.7 J/(mol K)
Rotational constants (GHz): 1.734, 0.334, 0.327

OC[C@@H](CF)Cc1cccs1, C8H11FOS:

Frequencies (harmonic, cm-1): 29, 49, 75, 98, 152, 214, 224, 249, 285, 320, 323, 475, 540, 576, 584, 627, 698, 708, 762, 830, 855, 869, 896, 916, 962, 1004, 1051, 1060, 1078, 1098, 1148, 1155, 1161, 1210, 1244, 1266, 1292, 1298, 1306, 1371, 1396, 1406, 1432, 1456, 1483, 1489, 1517, 1524, 1582, 3028, 3041, 3046, 3060, 3078, 3099, 3121, 3209, 3224, 3256, 3866
Zero-point energy: 4.859 eV
Entropy at 298.15 K (vibrations below 60 cm^-1 counted as 60): 445.2 J/(mol K)
Rotational constants (GHz): 1.959, 0.521, 0.454

OCC(CO)B(O)O, C3H9BO4:

Frequencies (harmonic, cm-1): 58, 120, 150, 209, 237, 245, 308, 352, 410, 440, 508, 561, 573, 652, 730, 770, 937, 1017, 1023, 1053, 1074, 1096, 1111, 1140, 1201, 1237, 1249, 1296, 1320, 1386, 1427, 1435, 1450, 1463, 1522, 1537, 2991, 3007, 3021, 3054, 3072, 3721, 3805, 3850, 3859
Zero-point energy: 3.824 eV
Entropy at 298.15 K (vibrations below 60 cm^-1 counted as 60): 387.1 J/(mol K)
Rotational constants (GHz): 2.562, 1.641, 1.053

OCC(CO)CBr, C4H9BrO2:

Frequencies (harmonic, cm-1): 61, 111, 153, 194, 239, 252, 266, 382, 443, 538, 619, 746, 805, 886, 952, 975, 1002, 1072, 1122, 1148, 1185, 1217, 1241, 1262, 1284, 1340, 1388, 1406, 1455, 1458, 1483, 1515, 1529, 3002, 3024, 3049, 3080, 3088, 3115, 3189, 3787, 3869
Zero-point energy: 3.653 eV
Entropy at 298.15 K (vibrations below 60 cm^-1 counted as 60): 387.5 J/(mol K)
Rotational constants (GHz): 3.211, 0.842, 0.751